# Calculated conformers (isolated molecules, atoms numbered as in the SMILES, hydrogens last, machine-learned potential, ±0.004 eV)

## CNc1c(C(=O)Nc2cccc(O[Si](C)(C)C)c2)cnnc1Br

conformer: shape | relative energy (eV)
1: C1-N2-C3-C4 -39°; C3-C4-C5-O6 140°; C4-C5-N7-C8 175°; C5-N7-C8-C9 -170°; C11-C12-O13-Si14 166° | 0.000
2: C1-N2-C3-C4 63°; C3-C4-C5-O6 -153°; C4-C5-N7-C8 180°; C5-N7-C8-C9 178°; C11-C12-O13-Si14 -172° | 0.001
3: C1-N2-C3-C4 39°; C3-C4-C5-O6 -139°; C4-C5-N7-C8 -175°; C5-N7-C8-C9 167°; C11-C12-O13-Si14 -96° | 0.030
4: C1-N2-C3-C4 -65°; C3-C4-C5-O6 154°; C4-C5-N7-C8 178°; C5-N7-C8-C9 10°; C11-C12-O13-Si14 -6° | 0.059
5: C1-N2-C3-C4 -65°; C3-C4-C5-O6 154°; C4-C5-N7-C8 176°; C5-N7-C8-C9 13°; C11-C12-O13-Si14 163° | 0.069

## C[Si](C)(C)CBB(O)O

1: C1-Si2-C5-B6 -170°; Si2-C5-B6-B7 92°; C5-B6-B7-O8 -178°; B6-B7-O8-H22 0°; B6-B7-O9-H23 180° | 0.000
2: C1-Si2-C5-B6 -48°; Si2-C5-B6-B7 -88°; C5-B6-B7-O8 -8°; B6-B7-O8-H22 0°; B6-B7-O9-H23 1° | 0.104
3: C1-Si2-C5-B6 -42°; Si2-C5-B6-B7 -87°; C5-B6-B7-O8 -91°; B6-B7-O8-H22 -178°; B6-B7-O9-H23 179° | 0.110
4: C1-Si2-C5-B6 -54°; Si2-C5-B6-B7 -93°; C5-B6-B7-O8 90°; B6-B7-O8-H22 179°; B6-B7-O9-H23 -179° | 0.113
5: C1-Si2-C5-B6 -84°; Si2-C5-B6-B7 -104°; C5-B6-B7-O8 62°; B6-B7-O8-H22 179°; B6-B7-O9-H23 176° | 0.136